Calculated reaction enthalpies from bond strengths (isolated molecules, 298.15 K, bond dissociation enthalpies in kcal/mol, machine-learned potential, ±0.5 kcal/mol)

N#CCCc1ccccc1 + C → CCCc1ccccc1 + C#N
Broken: C-C in N#CCCc1ccccc1 121.4, C-H in C 104.7
Formed: C-C in CCCc1ccccc1 90.0, C-H in C#N 126.3
ΔH = 226.1 - 216.3 = 9.8 kcal/mol